# Computed conformers (isolated molecules, atoms numbered as in the SMILES, hydrogens last, ±0.4 kJ/mol)

## CSc1ccc(CCl)s1

conformer  shape                                 ΔE (kJ/mol)
1          C1-S2-C3-C4 104°; C5-C6-C7-Cl8 -101°  0.0
2          C1-S2-C3-C4 101°; C5-C6-C7-Cl8 103°   0.7

## CSc1ccc(NC(C)=O)s1

conformer  shape                                                  ΔE (kJ/mol)
1          C1-S2-C3-C4 100°; C5-C6-N7-C8 -179°; C6-N7-C8-C9 178°  0.0
2          C1-S2-C3-C4 -99°; C5-C6-N7-C8 179°; C6-N7-C8-C9 -177°  0.3
3          C1-S2-C3-C4 97°; C5-C6-N7-C8 -1°; C6-N7-C8-C9 176°     5.2
4          C1-S2-C3-C4 101°; C5-C6-N7-C8 -3°; C6-N7-C8-C9 -177°   5.2

## C[Si](C)(C)c1ccc(CC(=O)O)s1

conformer  shape                                                                         ΔE (kJ/mol)
1          C1-Si2-C5-C6 115°; C7-C8-C9-C10 100°; C8-C9-C10-O11 1°; C9-C10-O12-H27 180°   0.0
2          C1-Si2-C5-C6 0°; C7-C8-C9-C10 88°; C8-C9-C10-O11 96°; C9-C10-O12-H27 177°     0.2
3          C1-Si2-C5-C6 -10°; C7-C8-C9-C10 67°; C8-C9-C10-O11 -17°; C9-C10-O12-H27 177°  1.3
4          C1-Si2-C5-C6 1°; C7-C8-C9-C10 90°; C8-C9-C10-O11 -163°; C9-C10-O12-H27 -3°    9.8

## C[Si](C)(C)c1ccc(CN)s1

conformer  shape                                                    ΔE (kJ/mol)
1          C1-Si2-C5-C6 -2°; C7-C8-C9-N10 94°; C8-C9-N10-H25 -56°   0.0
2          C1-Si2-C5-C6 6°; C7-C8-C9-N10 -27°; C8-C9-N10-H25 176°   2.8
3          C1-Si2-C5-C6 89°; C7-C8-C9-N10 -27°; C8-C9-N10-H25 176°  3.6

## Cc1ccc(-c2ccc(-c3ccco3)s2)cc1

conformer  shape                                 ΔE (kJ/mol)
1          C4-C5-C6-C7 27°; C8-C9-C10-C11 -176°  0.0
2          C4-C5-C6-C7 152°; C8-C9-C10-C11 -5°   1.6

## Cc1ccc(-c2ccc(C3CCC3)s2)cc1

conformer  shape                                  ΔE (kJ/mol)
1          C4-C5-C6-C7 -28°; C8-C9-C10-C11 -135°  0.0
2          C4-C5-C6-C7 25°; C8-C9-C10-C11 -110°   1.7
3          C4-C5-C6-C7 153°; C8-C9-C10-C11 73°    2.6
4          C4-C5-C6-C7 -154°; C8-C9-C10-C11 94°   5.9
5          C4-C5-C6-C7 -151°; C8-C9-C10-C11 129°  6.8